## Computed proton affinities of NC(O)([SiH3])COc1ccccc1 (gas phase, 298.15 K, machine-learned potential, ±2 kJ/mol)

ion formed	atom	proton affinity (kJ/mol)
[NH3+]C(O)([SiH3])COc1ccccc1	N	914.1